Calculated conformers of CS[C@@H]1CC[C@H](O)[C@@H](SC)C1 (gas phase, atoms numbered as in the SMILES, hydrogens last, machine-learned potential, ±0.4 kJ/mol)

conformer,shape,ΔE (kJ/mol)
1,C1-S2-C3-C4 -70°; C5-C6-O7-H21 -163°; C6-C8-S9-C10 65°; S2 on C3 axial; O7 on C6 equatorial; S9 on C8 equatorial,0.00
2,C1-S2-C3-C4 -166°; C5-C6-O7-H21 -168°; C6-C8-S9-C10 -151°; S2 on C3 axial; O7 on C6 equatorial; S9 on C8 equatorial,0.76
3,C1-S2-C3-C4 -165°; C5-C6-O7-H21 174°; C6-C8-S9-C10 -164°; S2 on C3 equatorial; O7 on C6 axial; S9 on C8 axial,9.55
4,C1-S2-C3-C4 -167°; C5-C6-O7-H21 -52°; C6-C8-S9-C10 -75°; S2 on C3 equatorial; O7 on C6 axial; S9 on C8 axial,10.15
5,C1-S2-C3-C4 -70°; C5-C6-O7-H21 -50°; C6-C8-S9-C10 -76°; S2 on C3 equatorial; O7 on C6 axial; S9 on C8 axial,10.99